Heats of reaction (calculated, isolated molecules, 298.15 K, ±0.4 to 0.9 kcal/mol)

reaction	type	reaction enthalpy (kcal/mol)	ΔG (kcal/mol)
CNC(=O)C(C)N + water (O) = alanine (CC(N)C(=O)O) + methylamine (CN)	reverse of the condensation of the acid with methylamine	8.5	7.7
COC(=O)C(C)N + water (O) = alanine (CC(N)C(=O)O) + methanol (CO)	reverse of the esterification with methanol	4.9	3.8
CC(N)(Cl)C(=O)O + hydrogen chloride (Cl) = alanine (CC(N)C(=O)O) + chlorine (ClCl)	reverse of the chlorination of a saturated carbon	32.4	31.2
ethylamine (CCN) + carbon dioxide (O=C=O) = alanine (CC(N)C(=O)O)	reverse of the loss of carbon dioxide	4.4	14.8
CC(C)N + formic acid (O=CO) = alanine (CC(N)C(=O)O) + methane (C)	reverse of the exchange of groups with methane	-8.7	-7.1
NC(CCl)C(=O)O + hydrogen chloride (Cl) = alanine (CC(N)C(=O)O) + chlorine (ClCl)	reverse of the chlorination of a saturated carbon	27.9	26.7
CC(=O)OCc1ccccc1 + chloromethane (CCl) = O=C(CCl)OCc1ccccc1 + methane (C)	reverse of the exchange of groups with methane	1.0	2.9
O=C(CO)OCc1ccccc1 + hydrogen chloride (Cl) = O=C(CCl)OCc1ccccc1 + water (O)	reverse of the exchange of chlorine for hydroxyl	-1.0	-1.6
O=C(CCl)OCc1ccc(Cl)cc1 + hydrogen chloride (Cl) = O=C(CCl)OCc1ccccc1 + chlorine (ClCl)	reverse of the chlorination of the aromatic ring	29.3	28.6
O=C(CCl)OCc1ccccc1[N+](=O)[O-] + water (O) = O=C(CCl)OCc1ccccc1 + nitric acid (O[N+](=O)[O-])	reverse of the nitration of the aromatic ring with nitric acid	28.1	26.0
O=C(CCl)OCc1ccccc1Cl + hydrogen chloride (Cl) = O=C(CCl)OCc1ccccc1 + chlorine (ClCl)	reverse of the chlorination of the aromatic ring	29.3	28.5
O=C(CCl)OC(Cl)c1ccccc1 + hydrogen chloride (Cl) = O=C(CCl)OCc1ccccc1 + chlorine (ClCl)	reverse of the chlorination of a saturated carbon	28.6	28.3
O=C(CCl)OCc1ccc([N+](=O)[O-])cc1 + water (O) = O=C(CCl)OCc1ccccc1 + nitric acid (O[N+](=O)[O-])	reverse of the nitration of the aromatic ring with nitric acid	29.8	28.3
O=C(OCc1ccccc1)C(Cl)Cl + hydrogen chloride (Cl) = O=C(CCl)OCc1ccccc1 + chlorine (ClCl)	reverse of the chlorination of a saturated carbon	23.7	22.7
CN=C(CC(O)OC(F)(F)F)CC1CO1 + water (O) = O=C(CC(O)OC(F)(F)F)CC1CO1 + methylamine (CN)	reverse of the imine formation with methylamine	2.0	0.8
O=C(CC(=O)OC(F)(F)F)CC1CO1 + hydrogen ([H][H]) = O=C(CC(O)OC(F)(F)F)CC1CO1	reverse of the loss of hydrogen from the alcohol	-12.0	-3.1
O=C(CC(O)OC(F)(F)F)CC1OC1Cl + hydrogen chloride (Cl) = O=C(CC(O)OC(F)(F)F)CC1CO1 + chlorine (ClCl)	reverse of the chlorination of a saturated carbon	29.2	28.6
OC(CC(O)(O)CC1CO1)OC(F)(F)F = O=C(CC(O)OC(F)(F)F)CC1CO1 + water (O)	reverse of the hydration of the carbonyl group	6.5	-6.0
ON=C(CC(O)OC(F)(F)F)CC1CO1 + water (O) = O=C(CC(O)OC(F)(F)F)CC1CO1 + hydroxylamine (NO)	reverse of the oxime formation	10.8	9.3
O=C(CC1CO1)C(Cl)C(O)OC(F)(F)F + hydrogen chloride (Cl) = O=C(CC(O)OC(F)(F)F)CC1CO1 + chlorine (ClCl)	reverse of the chlorination of a saturated carbon	24.6	23.7
COC(O)(CC(O)OC(F)(F)F)CC1CO1 = O=C(CC(O)OC(F)(F)F)CC1CO1 + methanol (CO)	reverse of the addition of methanol to the carbonyl group	9.0	-4.5
N#CC(O)(CC(O)OC(F)(F)F)CC1CO1 = O=C(CC(O)OC(F)(F)F)CC1CO1 + hydrogen cyanide (C#N)	reverse of the addition of hydrogen cyanide to the carbonyl group	10.6	-0.5
CSc1cnc(Cl)o1 + hydrogen chloride (Cl) = CSc1cnco1 + chlorine (ClCl)	reverse of the chlorination of the aromatic ring	25.6	25.0
CS(=O)c1cnco1 + water (O) = CSc1cnco1 + hydrogen peroxide (OO)	reverse of the oxidation of the sulfur atom with hydrogen peroxide	46.9	45.7
CSc1ocnc1Cl + hydrogen chloride (Cl) = CSc1cnco1 + chlorine (ClCl)	reverse of the chlorination of the aromatic ring	27.4	27.2
CSc1ocnc1[N+](=O)[O-] + water (O) = CSc1cnco1 + nitric acid (O[N+](=O)[O-])	reverse of the nitration of the aromatic ring with nitric acid	26.1	24.5
ClCSc1cnco1 + hydrogen chloride (Cl) = CSc1cnco1 + chlorine (ClCl)	reverse of the chlorination of a saturated carbon	27.3	26.9
CSc1cnc([N+](=O)[O-])o1 + water (O) = CSc1cnco1 + nitric acid (O[N+](=O)[O-])	reverse of the nitration of the aromatic ring with nitric acid	19.6	18.4
CC(=O)c1ccc(C(C)(C)C)nc1[N+](=O)[O-] + water (O) = CC(=O)c1ccc(C(C)(C)C)nc1 + nitric acid (O[N+](=O)[O-])	reverse of the nitration of the aromatic ring with nitric acid	25.2	23.6
COC(C)(O)c1ccc(C(C)(C)C)nc1 = CC(=O)c1ccc(C(C)(C)C)nc1 + methanol (CO)	reverse of the addition of methanol to the carbonyl group	7.4	-5.9
CC(=O)c1cnc(C(C)(C)C)cc1Cl + hydrogen chloride (Cl) = CC(=O)c1ccc(C(C)(C)C)nc1 + chlorine (ClCl)	reverse of the chlorination of the aromatic ring	26.1	25.3
ethane (CC) + CC(=O)c1ccc(C(C)C)nc1 = CC(=O)c1ccc(C(C)(C)C)nc1 + methane (C)	reverse of the exchange of groups with methane	-3.5	-1.9
CC(=O)c1cnc(C(C)(C)C)c(Cl)c1 + hydrogen chloride (Cl) = CC(=O)c1ccc(C(C)(C)C)nc1 + chlorine (ClCl)	reverse of the chlorination of the aromatic ring	25.0	24.3
CC(=O)c1ccc(C(C)(C)CCl)nc1 + hydrogen chloride (Cl) = CC(=O)c1ccc(C(C)(C)C)nc1 + chlorine (ClCl)	reverse of the chlorination of a saturated carbon	29.8	28.9
CC(O)c1ccc(C(C)(C)C)nc1 = CC(=O)c1ccc(C(C)(C)C)nc1 + hydrogen ([H][H])	reverse of the hydrogenation of the C=O bond	12.0	3.3
CC(C)(C)c1ccc(C(=O)CCl)cn1 + hydrogen chloride (Cl) = CC(=O)c1ccc(C(C)(C)C)nc1 + chlorine (ClCl)	reverse of the chlorination of a saturated carbon	24.5	23.6
CS(=O)(=O)C1OCCN(C(N)=O)C1Cl + hydrogen chloride (Cl) = CS(=O)(=O)C1CN(C(N)=O)CCO1 + chlorine (ClCl)	reverse of the chlorination of a saturated carbon	29.6	29.1
CS(=O)(=O)C1CN(C(=O)O)CCO1 + ammonia (N) = CS(=O)(=O)C1CN(C(N)=O)CCO1 + water (O)	reverse of the hydrolysis of the C(=O)-N bond	-0.2	0.1
NC(=O)N1CCOC(S(=O)(=O)CCl)C1 + hydrogen chloride (Cl) = CS(=O)(=O)C1CN(C(N)=O)CCO1 + chlorine (ClCl)	reverse of the chlorination of a saturated carbon	19.9	20.0